**Calculated bond lengths and angles (isolated molecules, atoms numbered as in the SMILES, hydrogens last)**

**C1CO[C@H]2CSCC[C@@H]2C1**

{"bond": "C1-C2", "length_angstrom": 1.517}
{"bond": "C2-O3", "length_angstrom": 1.418}
{"bond": "O3-C4", "length_angstrom": 1.420}
{"bond": "C4-C5", "length_angstrom": 1.515}
{"bond": "C5-S6", "length_angstrom": 1.803}
{"bond": "S6-C7", "length_angstrom": 1.806}
{"bond": "C7-C8", "length_angstrom": 1.521}
{"bond": "C8-C9", "length_angstrom": 1.525}
{"bond": "C9-C10", "length_angstrom": 1.526}
{"bond": "C10-C1", "length_angstrom": 1.524}
{"bond": "C9-C4", "length_angstrom": 1.527}
{"bond": "C1-H11", "length_angstrom": 1.092}
{"bond": "C1-H12", "length_angstrom": 1.091}
{"bond": "C2-H13", "length_angstrom": 1.088}
{"bond": "C2-H14", "length_angstrom": 1.098}
{"bond": "C4-H15", "length_angstrom": 1.100}
{"bond": "C5-H16", "length_angstrom": 1.089}
{"bond": "C5-H17", "length_angstrom": 1.091}
{"bond": "C7-H18", "length_angstrom": 1.089}
{"bond": "C7-H19", "length_angstrom": 1.092}
{"bond": "C8-H20", "length_angstrom": 1.093}
{"bond": "C8-H21", "length_angstrom": 1.094}
{"bond": "C9-H22", "length_angstrom": 1.097}
{"bond": "C10-H23", "length_angstrom": 1.092}
{"bond": "C10-H24", "length_angstrom": 1.095}

{"angle": "C2-C1-C10", "value_degrees": 109.8}
{"angle": "C1-C2-O3", "value_degrees": 111.4}
{"angle": "C2-O3-C4", "value_degrees": 111.9}
{"angle": "O3-C4-C5", "value_degrees": 106.2}
{"angle": "O3-C4-C9", "value_degrees": 110.9}
{"angle": "C5-C4-C9", "value_degrees": 112.7}
{"angle": "C4-C5-S6", "value_degrees": 112.0}
{"angle": "C5-S6-C7", "value_degrees": 97.6}
{"angle": "S6-C7-C8", "value_degrees": 112.2}
{"angle": "C7-C8-C9", "value_degrees": 112.8}
{"angle": "C8-C9-C10", "value_degrees": 111.5}
{"angle": "C8-C9-C4", "value_degrees": 112.0}
{"angle": "C10-C9-C4", "value_degrees": 109.3}
{"angle": "C9-C10-C1", "value_degrees": 110.8}

**C1CO[C@H]2CSCO[C@@H]2C1**

{"bond": "C1-C2", "length_angstrom": 1.518}
{"bond": "C2-O3", "length_angstrom": 1.421}
{"bond": "O3-C4", "length_angstrom": 1.417}
{"bond": "C4-C5", "length_angstrom": 1.514}
{"bond": "C5-S6", "length_angstrom": 1.806}
{"bond": "S6-C7", "length_angstrom": 1.808}
{"bond": "C7-O8", "length_angstrom": 1.403}
{"bond": "O8-C9", "length_angstrom": 1.419}
{"bond": "C9-C10", "length_angstrom": 1.513}
{"bond": "C10-C1", "length_angstrom": 1.525}
{"bond": "C9-C4", "length_angstrom": 1.529}
{"bond": "C1-H11", "length_angstrom": 1.091}
{"bond": "C1-H12", "length_angstrom": 1.092}
{"bond": "C2-H13", "length_angstrom": 1.088}
{"bond": "C2-H14", "length_angstrom": 1.097}
{"bond": "C4-H15", "length_angstrom": 1.098}
{"bond": "C5-H16", "length_angstrom": 1.088}
{"bond": "C5-H17", "length_angstrom": 1.091}
{"bond": "C7-H18", "length_angstrom": 1.086}
{"bond": "C7-H19", "length_angstrom": 1.095}
{"bond": "C9-H20", "length_angstrom": 1.100}
{"bond": "C10-H21", "length_angstrom": 1.093}
{"bond": "C10-H22", "length_angstrom": 1.090}

{"angle": "C2-C1-C10", "value_degrees": 109.9}
{"angle": "C1-C2-O3", "value_degrees": 111.2}
{"angle": "C2-O3-C4", "value_degrees": 111.7}
{"angle": "O3-C4-C5", "value_degrees": 107.2}
{"angle": "O3-C4-C9", "value_degrees": 109.6}
{"angle": "C5-C4-C9", "value_degrees": 111.9}
{"angle": "C4-C5-S6", "value_degrees": 110.1}
{"angle": "C5-S6-C7", "value_degrees": 95.6}
{"angle": "S6-C7-O8", "value_degrees": 113.5}
{"angle": "C7-O8-C9", "value_degrees": 112.1}
{"angle": "O8-C9-C10", "value_degrees": 108.2}
{"angle": "O8-C9-C4", "value_degrees": 111.8}
{"angle": "C10-C9-C4", "value_degrees": 110.3}
{"angle": "C9-C10-C1", "value_degrees": 109.6}